Computed geometry (gas phase, Å, at the energy minimum)

39
C12H16BrN7O2S
O -1.9307 -2.9276 0.6271
N -3.5383 0.6250 2.5474
C 0.0609 3.2934 -3.8779
C 0.2647 2.8055 -0.3454
O 1.3095 -3.6870 0.5788
C -1.7722 -1.0341 1.9956
C 1.2375 -0.9558 1.1402
N -0.0420 4.5326 -3.4547
Br 3.4472 -1.2499 -0.7384
H 1.7805 -1.6885 1.7340
H 1.0798 -0.6591 -2.0583
H -0.1523 3.5282 0.3496
N 0.7574 1.7386 0.1542
H 0.7793 -0.2351 1.8185
C -0.4725 -0.7283 -0.7141
H -0.5021 -2.7229 2.1119
C 1.4466 0.7660 -0.6857
S -3.3203 -0.5708 1.4412
H 1.2333 -2.6269 -1.0366
C -1.4496 -0.2501 3.0743
C 0.1150 -1.6520 0.3629
H -0.5445 -0.3367 3.6550
C 0.1779 3.2357 -1.7365
H 2.1586 1.2634 -1.3513
C 2.1964 -0.1366 0.2925
N 0.0192 4.4958 -2.0869
H 0.0262 2.9853 -4.9073
H 0.2084 1.4210 -2.7819
H 2.8467 0.4605 0.9244
C -0.9988 -2.1315 1.3350
H -1.4168 -3.3701 -0.0620
C -2.4845 0.6791 3.3384
H -2.4714 1.4098 4.1344
N 0.5465 -2.8820 -0.3334
H -1.1077 -1.3025 -1.3865
H -1.0988 0.0155 -0.2265
N 0.2141 2.4400 -2.8398
N 0.5201 -0.0053 -1.5191
H 0.8768 -4.5425 0.5268

Structure: ON[C@]1([C@H](O)c2ccns2)CN[C@@H](/N=C\c2nnc[nH]2)[C@H](Br)C1